## Computed bond strengths (isolated molecules, 298.15 K, ±0.5 kcal/mol)

### N#Cc1cnccc1F

bond	radicals formed	bond dissociation enthalpy (kcal/mol)
C-H	N#Cc1cn[c]cc1F + hydrogen atom, [H]	108.5
C-H	N#Cc1[c]nccc1F + hydrogen atom, [H]	109.1
C-H	N#Cc1cnc[c]c1F + hydrogen atom, [H]	116.4
C-F	N#Cc1[c]ccnc1 + fluorine atom, [F]	125.8
C-C	[C]#N + Fc1[c]cncc1	132.9

### CC(C)(C)c1ncon1

bond	radicals formed	bond dissociation enthalpy (kcal/mol)
C-C	methyl radical, [CH3] + C[C](C)c1ncon1	76.4
C-H	[CH2]C(C)(C)c1ncon1 + hydrogen atom, [H]	101.4
C-C	tert-butyl radical, C[C](C)C + [c]1ncon1	108.9
C-H	CC(C)(C)c1n[c]on1 + hydrogen atom, [H]	116.7